Deprotonation enthalpies of CSC(=O)Cc1ccc(C)cc1, computed (isolated molecules, 298.15 K, machine-learned potential, ±0.5 kcal/mol)

ion formed               atom  deprotonation enthalpy (kcal/mol)
CSC(=O)[CH-]c1ccc(C)cc1  C     346.7